Electron affinities of radicals, calculated (isolated molecules, 298.15 K, ±0.02 eV):

| radical | anion | electron affinity (eV) |
| --- | --- | --- |
| [CH2]C(=O)c1cnc(C(F)(F)F)nc1 | [CH2-]C(=O)c1cnc(C(F)(F)F)nc1 | 2.824 |
| [C]#CC(C)CCCO | [C-]#CC(C)CCCO | 3.330 |
| C#CC(C)CCC[O] | C#CC(C)CCC[O-] | 2.038 |